## Geometry, calculated (isolated molecules, Å, at the energy minimum)

24
C6H14N2O2
H 0.14 0.80 -0.79
H 2.25 -0.13 0.87
H 0.43 0.18 2.70
C 0.38 0.58 1.68
C -1.49 -0.30 -1.40
C -0.47 -0.38 0.85
O -2.30 -1.19 -1.14
H -1.48 -0.41 1.27
N 1.79 1.70 0.00
H 2.72 1.76 -0.40
H -1.32 -0.37 -3.51
O -0.93 -2.78 0.66
H 1.55 2.64 0.29
H -2.47 0.81 -2.91
C 0.07 -1.82 0.90
H 0.47 -2.01 1.90
H -1.53 -2.41 0.00
N -0.57 0.13 -0.51
H -0.73 1.16 -2.82
C -1.48 0.38 -2.74
C 1.80 0.81 1.18
H -0.13 1.55 1.75
H 2.41 1.21 1.99
H 0.89 -1.91 0.18
SMILES: CC(=O)N[C@@H](CO)CCN

37
C14H16F3NS3
C -1.91 -0.14 -2.50
F 3.27 1.28 1.47
C 2.48 1.36 2.53
H -2.39 1.07 -4.21
N -0.40 -0.67 1.11
H 2.02 -1.48 -2.51
H -2.86 0.21 -2.08
H -1.88 -1.21 -2.31
H -0.18 -2.01 -3.78
H 1.22 -1.58 -4.75
C -0.78 -0.31 3.44
C -1.12 -0.84 2.21
H -3.04 -0.82 -5.94
S -3.14 -1.17 -4.65
F 2.24 2.67 2.74
C 0.77 1.01 4.86
H 0.75 0.91 6.95
F 3.20 0.93 3.58
H -1.43 -0.43 4.29
H -2.03 -1.42 2.10
H -1.09 0.85 -0.79
C 0.73 0.04 1.18
H 0.05 -1.35 -1.14
H 1.31 1.94 4.85
H 1.85 0.18 -3.07
C 1.28 -0.72 -2.79
S 1.61 0.26 -0.34
S -0.39 0.11 -4.87
C 0.47 0.43 6.02
C -1.98 0.09 -4.01
C 0.43 -0.42 -1.55
C 0.41 0.42 3.55
C -0.75 0.53 -1.77
C 1.19 0.59 2.40
H -0.03 -0.52 6.08
C 0.51 -1.20 -4.01
H -0.41 1.42 -2.30
SMILES: C=Cc1ccnc(S[C@@H]2CCS[C@@H](S)CC2)c1C(F)(F)F